## Computed bond lengths and angles (isolated molecules, atoms numbered as in the SMILES, hydrogens last)

### O=C(O)c1coc(S)n1

bond	length (Å)
O1=C2	1.199
C2-O3	1.341
C2-C4	1.477
C4:C5	1.348
C5:O6	1.367
O6:C7	1.353
C7-S8	1.737
C7:N9	1.291
N9:C4	1.395

angle	value (degrees)
O1-C2-O3	122.7
O1-C2-C4	123.6
O3-C2-C4	113.7
C2-C4-C5	129.0
C2-C4-N9	121.5
C5-C4-N9	109.5
C4-C5-O6	107.6
C5-O6-C7	104.5
O6-C7-S8	115.6
O6-C7-N9	114.7
S8-C7-N9	129.8
C7-N9-C4	103.8

### O=C(O)c1nc(Cc2ccccc2)co1

bond	length (Å)
O1=C2	1.195
C2-O3	1.339
C2-C4	1.486
C4:N5	1.296
N5:C6	1.389
C6-C7	1.492
C7-C8	1.511
C8:C9	1.395
C9:C10	1.390
C10:C11	1.391
C11:C12	1.390
C12:C13	1.391
C6:C14	1.355
C14:O15	1.365
O15:C4	1.338
C13:C8	1.393

angle	value (degrees)
O1-C2-O3	123.7
O1-C2-C4	124.1
O3-C2-C4	112.3
C2-C4-N5	125.0
C2-C4-O15	120.0
N5-C4-O15	115.0
C4-N5-C6	104.5
N5-C6-C7	122.2
N5-C6-C14	107.8
C7-C6-C14	130.0
C6-C7-C8	112.1
C7-C8-C9	120.5
C7-C8-C13	120.5
C9-C8-C13	119.0

### O=C(O)c1nc(Cl)co1

bond	length (Å)
O1=C2	1.194
C2-O3	1.337
C2-C4	1.487
C4:N5	1.298
N5:C6	1.376
C6-Cl7	1.697
C6:C8	1.355
C8:O9	1.362
O9:C4	1.339

angle	value (degrees)
O1-C2-O3	123.9
O1-C2-C4	123.5
O3-C2-C4	112.6
C2-C4-N5	125.1
C2-C4-O9	119.8
N5-C4-O9	115.0
C4-N5-C6	103.6
N5-C6-Cl7	122.4
N5-C6-C8	109.5
Cl7-C6-C8	128.1
C6-C8-O9	107.5
C8-O9-C4	104.4

### O=Cc1coc(C(F)(F)F)n1

bond	length (Å)
O1=C2	1.209
C2-C3	1.469
C3:C4	1.357
C4:O5	1.357
O5:C6	1.351
C6-C7	1.501
C7-F8	1.320
C7-F9	1.333
C7-F10	1.333
C6:N11	1.284
N11:C3	1.392

angle	value (degrees)
O1-C2-C3	122.7
C2-C3-C4	128.8
C2-C3-N11	122.2
C4-C3-N11	109.0
C3-C4-O5	108.0
C4-O5-C6	103.9
O5-C6-C7	116.5
O5-C6-N11	115.5
C7-C6-N11	128.0
C6-C7-F8	110.4
C6-C7-F9	110.6
C6-C7-F10	110.7
F8-C7-F9	108.7
F8-C7-F10	108.7